Enthalpies of isomers (computed, isolated molecules, 298.15 K):

C10H16FN3O2 (±0.011 eV)

isomer,ΔH relative to the lowest isomer listed (eV)
C[C@@]1(C#N)CC[C@@H](F)O[C@@H](NC/C=N/O)C1,0.019
C[C@@]1(C#N)CC[C@@H](F)O[C@H](NC/C=N/O)C1,0.162
C[C@@]1(C#N)CC[C@@H](F)O[C@@H](NC/C=N\O)C1,0.090
C[C@@]1(C#N)CC[C@H](F)O[C@@H](NC/C=N\O)C1,0.000

C7H13F2NO2 (±0.01 eV)

isomer,ΔH relative to the lowest isomer listed (eV)
COCC/C(=N\CC(F)F)OC,0.000
COCC/C(=N/CC(F)F)OC,0.156

C14H23NO2S2 (±0.04 eV)

isomer,ΔH relative to the lowest isomer listed (eV)
O=S(=O)(N[C@@H]1C[C@H]2CSC[C@@H]3CCC[C@]23C1)C1CC1,0.000
C(=N\[C@@H]1CCCSCOC1)/[C@@]12CCC[C@@H]1SCOC2,0.767
CO[C@@H]1C[C@@H](/N=C/[C@@H]2CCC[C@@H]3SCS[C@@]23C)CO1,0.103

C6H11NO3 (±0.02 eV)

isomer,ΔH relative to the lowest isomer listed (eV)
C=CCN(CCO)C(=O)O,1.116
CC(C)(C)N(C=O)C(=O)O,0.000
COCN(C(=O)O)C1CC1,1.718

C20H27NO2 (±0.014 eV)

isomer,ΔH relative to the lowest isomer listed (eV)
COC(=O)[C@@H]1CC[C@@H](/N=C\c2ccccc2)[C@@H]2C[C@H](C(C)C)[C@H]21,0.268
COC(=O)[C@@H]1CC[C@@H](/N=C\c2ccccc2)[C@H]2C[C@@H](C(C)C)[C@@H]21,0.336
COC(=O)[C@@H]1CC[C@@H](/N=C\c2ccccc2)[C@@H]2C[C@H](C(C)C)[C@@H]21,0.317
COC(=O)[C@@H]1CC[C@H](/N=C/c2ccccc2)[C@@H]2C[C@H](C(C)C)[C@H]21,0.000

C12H23BrN2O3S (±0.013 eV)

isomer,ΔH relative to the lowest isomer listed (eV)
CC[C@@]1(CN)[C@@H](Br)S[C@H]2[C@H](N(C)CCO)OCO[C@@H]21,0.000
CC[C@@]1(CN)[C@@H]2OCO[C@@H](N(C)CCO)[C@@H]2S[C@@H]1Br,0.195
CC[C@@]1(CN)[C@@H](Br)S[C@@H]2[C@@H](N(C)CCO)OCO[C@@H]21,0.154
CC[C@@]1(CN)[C@@H](Br)S[C@H]2[C@@H](N(C)CCO)OCO[C@@H]21,0.309

C13H22BrClO (±0.011 eV)

isomer,ΔH relative to the lowest isomer listed (eV)
CC[C@@H](C)[C@@H]1[C@H](Cl)[C@@H](Br)C[C@H]2COCC[C@H]21,0.069
CC[C@@H](C)[C@H]1[C@@H](Cl)[C@@H](Br)C[C@H]2COCC[C@@H]21,0.180
CC[C@@H](C)[C@H]1[C@@H](Cl)[C@@H](Br)C[C@H]2COCC[C@H]21,0.000
CC[C@@H](C)[C@H]1[C@@H](Cl)[C@@H](Br)C[C@@H]2COCC[C@H]21,0.331

C8H8FNO (±0.02 eV)

isomer,ΔH relative to the lowest isomer listed (eV)
NC(=O)Cc1ccc(F)cc1,0.000
N#C[C@@H](CCF)c1ccco1,1.592
NCC(=O)c1cccc(F)c1,0.728
O=CC[C@@H](F)c1ccncc1,1.092
C=C/C=C(\CC#N)C(=O)CF,2.169
Nc1cccc(C(=O)CF)c1,0.716
C=C/C=C(\CF)C(=O)CC#N,2.154
NC(=O)[C@@H](F)c1ccccc1,0.036
C[C@@H](N=O)c1ccc(F)cc1,2.804
O=NCCc1ccc(F)cc1,2.879
O=C(NCF)c1ccccc1,0.144
O=C[C@@H](F)Cc1ccncc1,1.142